Calculated positions (nm) and forces (kJ/mol/nm, ±9), one bond to hydrogen stretched or pressed. Atoms in the order of the SMILES, hydrogens last

molecule	bond	relaxed length (nm)	length (nm)	force on H, away from its neighbour (kJ/mol/nm)	energy above the relaxed shape (kJ/mol)
C[Si](C)(C)c1ncccc1F	C1–H13	0.1091	0.1417	-4295	94.7

**C[Si](C)(C)c1ncccc1F**

Positions:
C1 0.2387 -0.0721 -0.0246
Si2 0.0693 -0.0367 -0.0946
C3 0.0774 0.0941 -0.2263
C4 -0.0071 -0.1937 -0.1604
C5 -0.0402 0.0307 0.0446
N6 -0.0919 0.1545 0.0299
C7 -0.1687 0.2043 0.1270
C8 -0.1993 0.1357 0.2440
C9 -0.1474 0.0083 0.2618
C10 -0.0684 -0.0413 0.1602
F11 -0.0161 -0.1648 0.1733
H12 0.2830 0.0180 0.0180
H13 0.3257 -0.1197 -0.1258
H14 0.2335 -0.1476 0.0539
H15 0.1198 0.1864 -0.1868
H16 0.1391 0.0606 -0.3097
H17 -0.0221 0.1174 -0.2641
H18 -0.0135 -0.2699 -0.0827
H19 -0.1078 -0.1755 -0.1983
H20 0.0527 -0.2338 -0.2423
H21 -0.2077 0.3038 0.1102
H22 -0.2619 0.1812 0.3193
H23 -0.1669 -0.0509 0.3501

Forces:
C1 2095 -1176 -2540
Si2 74 -90 -255
C3 -25 10 9
C4 -37 17 13
C5 46 -1 39
N6 2 12 10
C7 1 -10 -16
C8 14 1 -19
C9 -17 -14 27
C10 1 -2 -12
F11 10 -5 5
H12 216 -59 -183
H13 -2625 1438 3081
H14 197 -129 -172
H15 0 7 -2
H16 9 -12 3
H17 8 3 8
H18 -1 -1 2
H19 18 1 11
H20 19 -1 -6
H21 -2 5 2
H22 -4 1 3
H23 3 4 -7